**Reaction enthalpies from bond strengths (calculated, isolated molecules, 298.15 K, bond dissociation enthalpies in kJ/mol, from a machine-learned potential, ±2 kJ/mol)**

CSCC(=O)c1ccccc1 + ClCl → CSC(Cl)C(=O)c1ccccc1 + Cl; broken C-H in CSCC(=O)c1ccccc1 352, Cl-Cl in ClCl 242; formed C-Cl in CSC(Cl)C(=O)c1ccccc1 271, H-Cl in Cl 431; ΔH 594 - 702 = -108 kJ/mol